## Conformers, computed (gas phase, atoms numbered as in the SMILES, hydrogens last, ±0.1 kcal/mol)

### COC(=O)[C@@H]1CCC[C@@H]1N

| conformer | shape | relative energy (kcal/mol) |
| --- | --- | --- |
| 1 | C1-O2-C3-O4 0°; O2-C3-C5-C6 -46°; C8-C9-N10-H22 61°; hydrogen bond N10-H···O4 2.28 Å | 0.00 |
| 2 | C1-O2-C3-O4 -1°; O2-C3-C5-C6 162°; C8-C9-N10-H22 56° | 0.94 |
| 3 | C1-O2-C3-O4 5°; O2-C3-C5-C6 -163°; C8-C9-N10-H22 -61° | 1.17 |
| 4 | C1-O2-C3-O4 -1°; O2-C3-C5-C6 -88°; C8-C9-N10-H22 -65° | 1.23 |
| 5 | C1-O2-C3-O4 5°; O2-C3-C5-C6 -150°; C8-C9-N10-H22 62° | 1.24 |

### CP(C)[C@@](C)(C[C@@](C)(CN)c1nnn[nH]1)[C@H]1Cc2nsnc2N1

| conformer | shape | relative energy (kcal/mol) |
| --- | --- | --- |
| 1 | C1-P2-C4-C5 152°; P2-C4-C6-C7 55°; C4-C6-C7-C8 172°; C6-C7-C9-N10 -176°; C7-C9-N10-H40 -174°; hydrogen bond N15-H···N10 2.09 Å; hydrogen bond N23-H···N12 2.09 Å | 0.00 |
| 2 | C1-P2-C4-C5 52°; P2-C4-C6-C7 68°; C4-C6-C7-C8 -170°; C6-C7-C9-N10 -58°; C7-C9-N10-H40 -92° | 1.30 |
| 3 | C1-P2-C4-C5 48°; P2-C4-C6-C7 -160°; C4-C6-C7-C8 -173°; C6-C7-C9-N10 -176°; C7-C9-N10-H40 -173°; hydrogen bond N15-H···N10 2.14 Å | 1.55 |
| 4 | C1-P2-C4-C5 -65°; P2-C4-C6-C7 -142°; C4-C6-C7-C8 176°; C6-C7-C9-N10 -60°; C7-C9-N10-H40 179°; hydrogen bond N23-H···N10 1.98 Å | 1.71 |
| 5 | C1-P2-C4-C5 -52°; P2-C4-C6-C7 -174°; C4-C6-C7-C8 51°; C6-C7-C9-N10 60°; C7-C9-N10-H40 83° | 2.77 |